Calculated conformers (gas phase, atoms numbered as in the SMILES, hydrogens last, ±0.4 kJ/mol)

CCc1cc(Br)c(OC)o1

| conformer | shape | energy above the lowest (kJ/mol) |
| --- | --- | --- |
| 1 | C1-C2-C3-C4 115°; C5-C7-O8-C9 -124° | 0.0 |
| 2 | C1-C2-C3-C4 118°; C5-C7-O8-C9 175° | 1.4 |
| 3 | C1-C2-C3-C4 -117°; C5-C7-O8-C9 -11° | 3.9 |
| 4 | C1-C2-C3-C4 -62°; C5-C7-O8-C9 -180° | 7.4 |

CCc1cc(Br)c(P(C)C)c(N(C)C)c1CS[C@@H]1CCN1

| conformer | shape | energy above the lowest (kJ/mol) |
| --- | --- | --- |
| 1 | C1-C2-C3-C4 75°; C5-C7-P8-C9 63°; C7-C11-N12-C13 -93°; C11-C15-C16-S17 -104°; C15-C16-S17-C18 158° | 0.0 |
| 2 | C1-C2-C3-C4 1°; C5-C7-P8-C9 65°; C7-C11-N12-C13 -94°; C11-C15-C16-S17 105°; C15-C16-S17-C18 -51° | 1.0 |
| 3 | C1-C2-C3-C4 97°; C5-C7-P8-C9 59°; C7-C11-N12-C13 -81°; C11-C15-C16-S17 75°; C15-C16-S17-C18 71° | 2.1 |
| 4 | C1-C2-C3-C4 -94°; C5-C7-P8-C9 -64°; C7-C11-N12-C13 94°; C11-C15-C16-S17 -107°; C15-C16-S17-C18 55° | 2.5 |
| 5 | C1-C2-C3-C4 95°; C5-C7-P8-C9 60°; C7-C11-N12-C13 63°; C11-C15-C16-S17 74°; C15-C16-S17-C18 70° | 6.2 |

CCc1cc(C#C[C@@H]2CCC[C@@H]3CCCC[C@H]32)nc(O)n1

| conformer | shape | energy above the lowest (kJ/mol) |
| --- | --- | --- |
| 1 | C1-C2-C3-C4 109°; N18-C19-O20-H45 0°; C7 on C8 equatorial; C13 on C12 equatorial; C16 on C17 equatorial; C11 on C12 equatorial; C8 on C17 equatorial | 0.0 |
| 2 | C1-C2-C3-C4 -111°; N18-C19-O20-H45 0°; C7 on C8 equatorial; C13 on C12 equatorial; C16 on C17 equatorial; C11 on C12 equatorial; C8 on C17 equatorial | 0.1 |
| 3 | C1-C2-C3-C4 108°; N18-C19-O20-H45 0°; C7 on C8 equatorial; C13 on C12 equatorial; C16 on C17 equatorial; C11 on C12 equatorial; C8 on C17 equatorial | 0.3 |
| 4 | C1-C2-C3-C4 113°; N18-C19-O20-H45 0° | 26.0 |
| 5 | C1-C2-C3-C4 107°; N18-C19-O20-H45 0° | 26.1 |

CCc1cc(C#C[C@@H]2CCC[C@H]3CCCC[C@@H]32)nc(O)n1

| conformer | shape | energy above the lowest (kJ/mol) |
| --- | --- | --- |
| 1 | C1-C2-C3-C4 -108°; N18-C19-O20-H45 0°; C7 on C8 axial; C13 on C12 equatorial; C16 on C17 equatorial; C11 on C12 equatorial; C8 on C17 equatorial | 0.0 |
| 2 | C1-C2-C3-C4 107°; N18-C19-O20-H45 0°; C7 on C8 axial; C13 on C12 equatorial; C16 on C17 equatorial; C11 on C12 equatorial; C8 on C17 equatorial | 0.1 |
| 3 | C1-C2-C3-C4 160°; N18-C19-O20-H45 0°; C7 on C8 axial; C13 on C12 equatorial; C16 on C17 equatorial; C11 on C12 equatorial; C8 on C17 equatorial | 3.0 |
| 4 | C1-C2-C3-C4 -111°; N18-C19-O20-H45 0° | 27.7 |
| 5 | C1-C2-C3-C4 109°; N18-C19-O20-H45 0° | 27.7 |